Heats of reaction, calculated (gas phase, 298.15 K, ±3 kJ/mol)

| reaction | type | heat of reaction (kJ/mol) |
| --- | --- | --- |
| C=Cc1cccc2cc(C)[nH]c12 + Cl (hydrogen chloride) = Cc1cc2cccc(CCCl)c2[nH]1 | addition of hydrogen chloride to the C=C bond | -56 |
| C=Cc1cccc2cc(C3CC3)[nH]c12 + C (methane) = C=C (ethylene) + Cc1cccc2cc(C3CC3)[nH]c12 | exchange of groups with methane | 26 |
| C=Cc1cccc2cc(C=O)[nH]c12 + OO (hydrogen peroxide) = C=Cc1cccc2cc(C(=O)O)[nH]c12 + O (water) | oxidation of the C(=O)-H group with hydrogen peroxide | -362 |